## Reaction enthalpies from bond strengths, calculated (isolated molecules, 298.15 K, bond dissociation enthalpies in kJ/mol, ±2 kJ/mol)

O=Cc1cocc1CO + C → CC=O + OCc1ccoc1; broken C-C in O=Cc1cocc1CO 457.0, C-H in C 438.0; formed C-C in CC=O 353.0, C-H in OCc1ccoc1 503.7; ΔH 895.0 - 856.7 = 38.3 kJ/mol

O=Cc1cocc1Cl + CCl → CC(=O)c1cocc1Cl + Cl; broken C-H in O=Cc1cocc1Cl 378.6, C-Cl in CCl 349.7; formed C-C in CC(=O)c1cocc1Cl 357.3, H-Cl in Cl 431.1; ΔH 728.3 - 788.4 = -60.1 kJ/mol

O=Cc1cocc1O + S → O=Cc1cocc1S + O; broken C-O in O=Cc1cocc1O 498.7, S-H in S 380.5; formed C-S in O=Cc1cocc1S 401.9, O-H in O 496.4; ΔH 879.2 - 898.3 = -19.1 kJ/mol

O=[N+]([O-])c1ccoc1 + Cl → Clc1ccoc1 + O=[NH+][O-]; broken C-N in O=[N+]([O-])c1ccoc1 323.9, Cl-H in Cl 431.1; formed C-Cl in Clc1ccoc1 421.1, N-H in O=[NH+][O-] 294.5; ΔH 755.0 - 715.6 = 39.4 kJ/mol

O=[N+]([O-])c1cocc1Cc1ccccc1 + ClCl → O=[N+]([O-])c1cocc1Cl + ClCc1ccccc1; broken C-C in O=[N+]([O-])c1cocc1Cc1ccccc1 425.2, Cl-Cl in ClCl 242.0; formed C-Cl in O=[N+]([O-])c1cocc1Cl 415.1, C-Cl in ClCc1ccccc1 299.6; ΔH 667.2 - 714.7 = -47.5 kJ/mol